## Conformers of CO[C@]1(C=O)S[C@H](S(=O)(=O)N[Si](C)(C)CCCO)[C@@H](Cl)NC[C@@H]1C, computed (isolated molecules, atoms numbered as in the SMILES, hydrogens last, ±0.4 kJ/mol)

conformer: shape, energy above the lowest (kJ/mol)
1: C1-O2-C3-C4 141°; O2-C3-C4-O5 148°; S6-C7-S8-O9 34°; C7-S8-N11-Si12 -132°; S8-N11-Si12-C13 -167°; hydrogen bond O18-H···O10 2.09 Å, 0.00
2: C1-O2-C3-C4 -66°; O2-C3-C4-O5 156°; S6-C7-S8-O9 -166°; C7-S8-N11-Si12 -107°; S8-N11-Si12-C13 11°; hydrogen bond N11-H···O18 1.93 Å, 1.48
3: C1-O2-C3-C4 68°; O2-C3-C4-O5 150°; S6-C7-S8-O9 -45°; C7-S8-N11-Si12 -120°; S8-N11-Si12-C13 -62°, 11.94
4: C1-O2-C3-C4 69°; O2-C3-C4-O5 -178°; S6-C7-S8-O9 -46°; C7-S8-N11-Si12 88°; S8-N11-Si12-C13 -164°, 16.42
5: C1-O2-C3-C4 54°; O2-C3-C4-O5 -83°; S6-C7-S8-O9 -61°; C7-S8-N11-Si12 -105°; S8-N11-Si12-C13 9°; hydrogen bond N11-H···O18 2.04 Å, 19.15